# Calculated geometry (gas phase, Å, at the energy minimum)

## N#C[C@H]1CCN[C@H]2C[C@@H](C(F)(F)F)CC[C@@]2(N)C1, C12H18F3N3

Rotational constants (GHz): 1.029, 0.207, 0.188

36
N#C[C@H]1CCN[C@H]2C[C@@H](C(F)(F)F)CC[C@@]2(N)C1 C12H18F3N3
H -1.8251 0.0814 -2.0899
H -1.8950 1.9818 -0.4224
C 1.1470 -0.0398 -1.4343
C -1.6626 1.9073 -3.0862
C 0.2494 0.3596 -2.6084
H -0.1881 2.2616 -0.7492
H 0.7604 1.1216 -3.1983
H 1.6896 0.8285 -1.0549
N 0.0004 1.1552 1.4563
N -0.4957 -1.6992 -0.7991
H 0.4076 -0.9537 4.0972
N 2.2730 -3.5889 3.0502
H 1.9028 -0.7522 -1.7729
H -1.0315 -2.1409 -0.0619
H 0.0690 -2.4239 -1.2269
C -1.1038 0.8971 -2.1204
F -0.9155 3.0204 -3.1560
C 1.6116 -2.7391 2.6278
H -1.3032 0.1517 2.7923
C 0.7933 -1.6468 2.0915
H 1.6978 -0.0974 3.2592
H -1.4999 -0.0736 0.6358
F -1.7392 1.4118 -4.3284
C -0.9681 1.4957 -0.7282
H 1.9035 -1.9927 0.2713
C -0.5823 0.4484 0.3209
C 1.3833 -1.1635 0.7542
H 0.0770 -0.4910 -3.2638
F -2.8999 2.2942 -2.7422
H 2.1271 -0.3947 0.9662
C 0.3641 -0.6370 -0.2649
H -0.3388 2.1064 1.4521
C -0.2820 0.5605 2.7578
C 0.7037 -0.5296 3.1367
H -0.2245 1.3468 3.5099
H -0.2052 -2.0661 1.9288

## COC(=O)CC(C)(C)N(C)C, C8H17NO2

Rotational constants (GHz): 1.604, 0.800, 0.705

28
COC(=O)CC(C)(C)N(C)C C8H17NO2
H 0.7592 1.8793 -0.0784
N 0.0288 -0.7767 -0.6310
C 0.2445 -0.1395 -1.9220
C 0.8730 -0.2336 0.4545
H -0.2064 -2.7378 0.0955
H 0.1653 0.9407 -1.8406
H 1.2148 -0.3926 -2.3717
H -3.3839 2.5595 0.6941
H 1.1288 -2.5648 -1.0640
O -1.6323 1.9040 -0.2088
H -3.3670 2.4298 -1.0876
H 2.7288 -1.2184 -0.1060
H -0.5355 -0.4737 -2.6046
H 0.8820 1.5567 1.6506
H -3.4745 0.9648 -0.0702
H 1.1287 -2.0355 1.6412
C -1.0677 1.3257 0.8660
H 1.1230 -0.5414 2.5675
C 0.6620 -1.0555 1.7251
C 0.1184 -2.2180 -0.8004
C -3.0604 1.9660 -0.1571
H 2.5884 0.4327 -0.7249
H 2.9333 0.1520 0.9803
C 0.4265 1.2205 0.7201
H -0.5486 -2.5054 -1.6118
C 2.3690 -0.2150 0.1229
H -0.3971 -1.1753 1.9411
O -1.7013 0.9514 1.8203

## CC(=O)OCC(=S)c1ccncc1, C9H9NO2S

Rotational constants (GHz): 1.851, 0.365, 0.325

22
CC(=O)OCC(=S)c1ccncc1 C9H9NO2S
H 0.6849 -3.0439 -0.1148
C 1.7323 -2.9942 1.7617
O -1.6553 1.3638 -0.9249
N 2.1472 -2.3082 2.8327
C -0.1623 -0.4613 -0.2885
H -1.6030 3.1588 -3.6426
C 1.8110 -1.0196 2.8841
C 0.9908 -2.4430 0.7287
H -2.1953 1.4857 -3.5884
S -0.3617 -1.1318 -1.7516
C -0.7888 0.8677 0.0738
H 2.0101 -4.0393 1.7323
H -2.9707 2.7051 -2.5830
O 0.1207 2.3386 -1.9057
C -2.0209 2.3886 -3.0046
H 2.1564 -0.4709 3.7506
H -1.3949 0.7464 0.9706
C -1.0467 2.0555 -1.9205
C 0.6371 -1.0939 0.7883
H 0.0031 1.5921 0.2687
C 1.0623 -0.3732 1.9065
H 0.8436 0.6770 2.0266

## CCOc1cc(C=O)cc(NC)c1B(O)O, C10H14BNO4

Rotational constants (GHz): 0.517, 0.487, 0.252

30
CCOc1cc(C=O)cc(NC)c1B(O)O C10H14BNO4
C 1.0902 -1.8602 2.3053
H -1.1750 3.2463 -3.5745
H 2.5175 -1.0458 3.6907
C -1.9184 -0.8879 -0.3882
H 0.2191 -1.6967 2.9421
H -1.6889 1.5655 -3.7326
C -0.6088 0.9772 -1.2052
H -1.0863 -2.0826 1.1678
H 2.5686 0.4428 1.1820
C -0.9263 -1.2324 0.5262
O 1.2431 -0.7504 1.4236
C -1.5122 2.3752 -3.0204
C -1.7778 0.1889 -1.2410
H 2.2792 -2.7914 3.8167
H -3.8868 -1.3470 -1.2218
B 1.7591 1.4853 -0.2039
H 0.3429 2.5739 -2.0193
N -0.5016 2.0330 -2.0558
C 0.2237 -0.4601 0.5554
H 2.7880 2.9765 -0.8725
O 1.9340 2.5694 -1.0347
C -3.1595 -1.6887 -0.4638
H -2.4630 2.6244 -2.5436
O 2.7827 1.2148 0.6451
H 3.2148 -2.1268 2.4746
C 0.4300 0.6554 -0.2885
H 0.9272 -2.7670 1.7203
O -3.3968 -2.6505 0.2309
H -2.5737 0.4171 -1.9351
C 2.3550 -1.9583 3.1203

## CO[C@H]1[C@H](C)[C@@H](F)CC[C@@H]1P(C)C, C10H20FOP

Rotational constants (GHz): 1.011, 0.498, 0.358

33
CO[C@H]1[C@H](C)[C@@H](F)CC[C@@H]1P(C)C C10H20FOP
H 2.2655 1.5921 3.0970
H 0.5729 -2.5033 2.7265
H 1.2742 3.3656 0.5884
H -0.5306 1.2964 0.5546
C 1.4016 1.2123 2.5513
F -2.7816 -0.6794 -2.5888
H 0.5809 1.9250 2.6510
H -2.2709 -0.4093 -0.0511
O -0.2035 -1.1976 1.3971
H 2.4713 2.8878 -0.6368
H 1.0971 0.2655 2.9883
H 0.4208 -3.1564 1.0835
H -1.9722 -2.8108 0.5069
C -1.5132 -0.5112 -2.0302
H 0.5908 -1.3260 -0.5004
C -0.1708 -0.7533 0.0474
H -1.1021 1.2445 -3.1787
H -2.9081 -2.6279 -0.9801
C 2.1618 2.7585 0.3980
C 0.2196 0.7241 -0.0050
H -0.8330 -1.1298 -2.6254
H -1.2104 -3.0963 -1.0643
H 1.7135 -1.9935 1.4618
C -1.1276 0.9440 -2.1312
C 0.6764 -2.2700 1.6697
C -1.9312 -2.4757 -0.5271
P 1.8810 0.9835 0.7923
H 0.4617 2.2492 -1.5236
H 2.9705 3.1180 1.0342
C 0.2222 1.1891 -1.4633
H -1.9003 1.5361 -1.6354
C -1.5352 -1.0086 -0.5971
H 1.0090 0.6574 -2.0096

## C[C@H]1C[C@H](/C=N\O)N1, C5H10N2O

Rotational constants (GHz): 5.114, 1.152, 1.043

18
C[C@H]1C[C@H](/C=N\O)N1 C5H10N2O
H -1.2692 -2.5960 2.7567
H 0.0638 2.2680 -0.8946
C 0.6973 -0.5386 1.9436
C 0.0778 1.1781 -0.9090
N 0.0961 -1.3273 2.7457
N 1.2535 0.6196 -0.1898
C -0.0924 0.6713 -2.3260
H 1.4793 0.0642 2.3865
H -1.1487 1.1400 0.9292
H 1.9575 0.2174 -0.7963
C 0.3923 -0.3694 0.4950
C -0.8407 0.4858 0.1179
H -0.1172 -0.4196 -2.3463
H 0.7288 1.0082 -2.9595
H -1.0236 1.0400 -2.7568
H 0.3548 -1.3490 0.0129
O -0.9098 -2.0399 2.0626
H -1.6996 -0.0527 -0.2718